Vibrations (calculated, isolated molecules, harmonic)

CC(C)(C)c1n[nH]cc1[C@](O)(/C=N/O)OC(F)(F)F, C10H14F3N3O3

Frequencies (harmonic, cm-1): 33, 48, 64, 75, 84, 95, 153, 155, 183, 214, 221, 238, 243, 260, 281, 295, 317, 333, 341, 357, 375, 395, 403, 423, 447, 468, 488, 505, 528, 531, 567, 608, 641, 672, 678, 721, 761, 831, 843, 852, 861, 949, 952, 955, 960, 967, 981, 1005, 1050, 1053, 1057, 1100, 1134, 1194, 1196, 1225, 1248, 1257, 1264, 1275, 1291, 1305, 1332, 1378, 1397, 1401, 1424, 1429, 1454, 1483, 1484, 1494, 1496, 1509, 1515, 1516, 1538, 1595, 1705, 3032, 3034, 3040, 3100, 3104, 3113, 3137, 3143, 3159, 3166, 3284, 3686, 3747, 3833
Zero-point energy: 662.3 kJ/mol
Entropy at 298.15 K (vibrations below 60 cm^-1 counted as 60): 578.8 J/(mol K)
Rotational constants (GHz): 0.596, 0.265, 0.224

CC(C)(C)c1n[nH]cc1[C@](O)(/C=N\O)OC(F)(F)F, C10H14F3N3O3

Frequencies (harmonic, cm-1): 48, 51, 58, 69, 85, 98, 157, 164, 174, 210, 226, 248, 263, 285, 295, 310, 330, 337, 358, 364, 370, 408, 422, 450, 467, 512, 533, 540, 549, 594, 598, 610, 636, 675, 689, 744, 760, 823, 846, 849, 876, 910, 928, 950, 954, 959, 965, 976, 1048, 1050, 1055, 1094, 1126, 1195, 1197, 1215, 1248, 1255, 1273, 1282, 1305, 1313, 1328, 1372, 1377, 1398, 1402, 1428, 1448, 1477, 1485, 1492, 1496, 1509, 1515, 1518, 1536, 1596, 1701, 3032, 3036, 3040, 3100, 3108, 3112, 3136, 3138, 3152, 3222, 3288, 3686, 3730, 3847
Zero-point energy: 664.4 kJ/mol
Entropy at 298.15 K (vibrations below 60 cm^-1 counted as 60): 572.0 J/(mol K)
Rotational constants (GHz): 0.517, 0.314, 0.293

CC(C)(C)c1nc(C(=O)O)cc(/C=N/O)c1CCO, C13H18N2O4

Frequencies (harmonic, cm-1): 32, 49, 59, 72, 87, 100, 119, 140, 154, 172, 185, 197, 233, 249, 266, 272, 296, 300, 314, 317, 340, 353, 387, 396, 414, 441, 449, 479, 513, 563, 571, 624, 642, 666, 720, 759, 778, 797, 814, 821, 836, 929, 940, 950, 953, 964, 969, 981, 1007, 1029, 1045, 1052, 1082, 1085, 1131, 1184, 1210, 1225, 1243, 1244, 1249, 1249, 1287, 1300, 1319, 1335, 1340, 1395, 1404, 1408, 1427, 1439, 1455, 1458, 1476, 1486, 1494, 1495, 1508, 1510, 1527, 1534, 1543, 1593, 1642, 1671, 1836, 3013, 3038, 3038, 3044, 3051, 3075, 3105, 3108, 3118, 3132, 3136, 3148, 3153, 3192, 3234, 3589, 3834, 3856
Zero-point energy: 798.1 kJ/mol
Entropy at 298.15 K (vibrations below 60 cm^-1 counted as 60): 597.5 J/(mol K)
Rotational constants (GHz): 0.371, 0.329, 0.187

CC(C)(C)c1nc(C(F)F)[nH]c1F, C8H11F3N2

Frequencies (harmonic, cm-1): 22, 34, 90, 125, 150, 197, 234, 268, 274, 278, 297, 302, 339, 393, 410, 416, 472, 503, 532, 591, 609, 713, 717, 749, 811, 865, 950, 959, 966, 1026, 1050, 1056, 1080, 1115, 1147, 1205, 1230, 1251, 1277, 1335, 1370, 1381, 1397, 1403, 1430, 1470, 1484, 1493, 1495, 1507, 1512, 1512, 1532, 1590, 1669, 3030, 3032, 3036, 3105, 3108, 3114, 3116, 3122, 3126, 3144, 3663
Zero-point energy: 495.7 kJ/mol
Entropy at 298.15 K (vibrations below 60 cm^-1 counted as 60): 469.5 J/(mol K)
Rotational constants (GHz): 1.433, 0.457, 0.401